## Reaction enthalpies from bond strengths (calculated, gas phase, 298.15 K, bond dissociation enthalpies in kJ/mol, from a machine-learned potential, ±2 kJ/mol)

CN(C)C1CCC(F)CC1 + chlorine, ClCl → CN(C)C1CCC(F)CC1Cl + hydrogen chloride, Cl
Broken: C-H in CN(C)C1CCC(F)CC1 413.3, Cl-Cl in chlorine, ClCl 242.0
Formed: C-Cl in CN(C)C1CCC(F)CC1Cl 350.9, H-Cl in hydrogen chloride, Cl 431.1
ΔH = 655.3 - 782.0 = -126.7 kJ/mol

CC(CCO)C(=O)O + hydrogen peroxide, OO → water, O + CC(CC(O)O)C(=O)O
Broken: H-C in CC(CCO)C(=O)O 390.8, O-O in hydrogen peroxide, OO 209.5
Formed: H-O in water, O 496.4, C-O in CC(CC(O)O)C(=O)O 414.7
ΔH = 600.3 - 911.1 = -310.8 kJ/mol